## Heats of reaction, computed (gas phase, 298.15 K, ±0.7 kcal/mol)

reaction                                                                                   type                                             heat of reaction (kcal/mol)
CCc1cccnc1C(C)C + nitric acid (O[N+](=O)[O-]) = CCc1cc([N+](=O)[O-])cnc1C(C)C + water (O)  nitration of the aromatic ring with nitric acid  -29.7
CCc1cccnc1C(C)C + chlorine (ClCl) = CCc1cc(Cl)cnc1C(C)C + hydrogen chloride (Cl)           chlorination of the aromatic ring                -28.9
CCc1cccnc1C(C)C + chlorine (ClCl) = CCc1cccnc1C(C)CCl + hydrogen chloride (Cl)             chlorination of a saturated carbon               -30.0
CCc1cccnc1C(C)C + chlorine (ClCl) = CCc1c(Cl)ccnc1C(C)C + hydrogen chloride (Cl)           chlorination of the aromatic ring                -29.8